# Geometry and vibrations (computed, isolated molecules, Å, at the energy minimum)

## C=Cc1ccc(CN)o1, C7H9NO

Harmonic vibrations (cm^-1): 62, 120, 122, 170, 246, 259, 351, 413, 495, 581, 605, 668, 727, 748, 803, 854, 880, 908, 921, 977, 983, 1008, 1028, 1054, 1103, 1155, 1221, 1265, 1291, 1317, 1370, 1386, 1419, 1442, 1485, 1573, 1632, 1669, 1691, 3059, 3112, 3163, 3185, 3254, 3259, 3267, 3500, 3584
Zero-point energy: 4.053 eV
Entropy at 298.15 K (vibrations below 60 cm^-1 counted as 60): 385.0 J/(mol K)
Rotational constants (GHz): 3.035, 1.137, 0.869

18
C=Cc1ccc(CN)o1
C 1.899 2.261 -0.993
C -0.061 -2.115 1.010
H -0.463 -1.298 2.834
C -0.507 -0.979 0.158
H 1.070 -1.087 2.356
N 0.314 -1.759 2.378
C -1.482 0.608 -1.072
H -2.196 1.188 -1.631
H -2.605 -1.208 -0.349
C -0.177 0.940 -0.865
H 2.423 3.139 -1.338
H 2.449 1.538 -0.409
H -0.869 -2.844 1.047
H 0.069 2.810 -1.871
O 0.430 -0.025 -0.114
C -1.695 -0.638 -0.405
H 0.794 -2.607 0.546
C 0.606 2.077 -1.283

## CCc1nc2ccc(C(F)(F)F)cc2[nH]1, C10H9F3N2

Harmonic vibrations (cm^-1): 10, 15, 73, 123, 141, 192, 224, 248, 270, 309, 346, 408, 418, 434, 454, 506, 550, 560, 586, 665, 674, 679, 696, 773, 780, 805, 842, 855, 885, 945, 972, 975, 1041, 1074, 1097, 1114, 1146, 1173, 1192, 1201, 1253, 1274, 1297, 1311, 1357, 1367, 1394, 1422, 1450, 1489, 1493, 1501, 1512, 1540, 1592, 1634, 1682, 3032, 3058, 3069, 3136, 3149, 3198, 3215, 3216, 3673
Zero-point energy: 4.883 eV
Entropy at 298.15 K (vibrations below 60 cm^-1 counted as 60): 469.6 J/(mol K)
Rotational constants (GHz): 1.984, 0.269, 0.248

24
CCc1nc2ccc(C(F)(F)F)cc2[nH]1
C 0.474 1.721 -0.891
C 0.270 0.401 -0.505
C -0.249 0.048 0.750
H 0.848 -0.936 -2.067
F -0.781 4.850 -0.059
F 0.691 4.340 -1.548
H -0.306 -4.003 1.306
C 0.136 2.688 0.042
H -1.654 -3.902 0.187
H 1.286 -3.508 -0.573
C 0.230 -3.236 -0.637
H -0.449 -5.181 -0.007
C -0.579 1.040 1.674
N 0.481 -0.801 -1.144
C 0.334 4.138 -0.274
C -0.595 -4.138 0.268
H -0.061 -3.368 -1.681
N -0.347 -1.329 0.861
H 0.870 1.991 -1.859
F 1.288 4.690 0.491
C -0.381 2.358 1.307
H -0.975 0.777 2.644
C 0.097 -1.794 -0.277
H -0.627 3.154 1.995